**Calculated bonds broken and formed (isolated molecules, 298.15 K, bond dissociation enthalpies in kJ/mol, ±2 kJ/mol)**

OCCn1cc2ccccc2n1 + C → Cn1cc2ccccc2n1 + CCO: ΔH 29.8 kJ/mol
  broken: N-C in OCCn1cc2ccccc2n1 358.7, C-H in C 438.0
  formed: N-C in Cn1cc2ccccc2n1 340.6, C-H in CCO 426.3

C#CCC1CCN1 + Cl → C#CCC1(Cl)CCN1 + [H][H]: ΔH 38.2 kJ/mol
  broken: C-H in C#CCC1CCN1 393.7, Cl-H in Cl 431.1
  formed: C-Cl in C#CCC1(Cl)CCN1 351.2, H-H in [H][H] 435.4

O=C(O)n1nnnc1F + N → Nc1nnnn1C(=O)O + F: ΔH -97.6 kJ/mol
  broken: C-F in O=C(O)n1nnnc1F 536.6, N-H in N 448.6
  formed: C-N in Nc1nnnn1C(=O)O 512.5, F-H in F 570.3